Conformers (computed, gas phase, atoms numbered as in the SMILES, hydrogens last, machine-learned potential, ±0.4 kJ/mol)

**O/N=C\[C@@H]1CCC[C@@H]2CCOC[C@H]21**

conformer: shape | ΔE (kJ/mol)
1: H14-O1-N2-C3 179°; N2-C3-C4-C5 -127° | 0.0
2: H14-O1-N2-C3 -179°; N2-C3-C4-C5 -95° | 0.4
3: H14-O1-N2-C3 179°; N2-C3-C4-C5 -136° | 0.5
4: H14-O1-N2-C3 -178°; N2-C3-C4-C5 -79° | 0.9

**OB(O)[C@@H]1CCSC1**

1: H9-O1-B2-O3 0°; O1-B2-O3-H10 -179°; O1-B2-C4-C5 133° | 0.0
2: H9-O1-B2-O3 1°; O1-B2-O3-H10 0°; O1-B2-C4-C5 69° | 9.0
3: H9-O1-B2-O3 -1°; O1-B2-O3-H10 0°; O1-B2-C4-C5 46° | 9.1
4: H9-O1-B2-O3 -180°; O1-B2-O3-H10 180°; O1-B2-C4-C5 84° | 9.4
5: H9-O1-B2-O3 0°; O1-B2-O3-H10 0°; O1-B2-C4-C5 175° | 9.6

**CC(=O)[C@@H](C(=O)c1csnn1)[C@@H]1CC[C@@H]2CCC[C@@H]2C1**

1: C1-C2-C4-C5 133°; C2-C4-C5-O6 112°; C4-C5-C7-C8 177°; C2-C4-C12-C13 170°; C4 on C12 equatorial; C16 on C15 axial; C18 on C19 equatorial | 0.0
2: C1-C2-C4-C5 140°; C2-C4-C5-O6 126°; C4-C5-C7-C8 175°; C2-C4-C12-C13 75°; C4 on C12 equatorial; C16 on C15 axial; C18 on C19 equatorial | 2.8
3: C1-C2-C4-C5 133°; C2-C4-C5-O6 112°; C4-C5-C7-C8 176°; C2-C4-C12-C13 176° | 12.5

**CC(=O)[C@@H](C(=O)c1csnn1)[C@@H]1CC[C@@H]2CCC[C@H]2C1**

1: C1-C2-C4-C5 131°; C2-C4-C5-O6 108°; C4-C5-C7-C8 176°; C2-C4-C12-C13 176°; C4 on C12 axial; C16 on C15 equatorial; C18 on C19 equatorial | 0.0
2: C1-C2-C4-C5 132°; C2-C4-C5-O6 110°; C4-C5-C7-C8 174°; C2-C4-C12-C13 175°; C4 on C12 axial; C16 on C15 equatorial; C18 on C19 equatorial | 0.0
3: C1-C2-C4-C5 76°; C2-C4-C5-O6 63°; C4-C5-C7-C8 -178°; C2-C4-C12-C13 -170°; C4 on C12 axial; C16 on C15 equatorial; C18 on C19 equatorial | 4.2
4: C1-C2-C4-C5 85°; C2-C4-C5-O6 -104°; C4-C5-C7-C8 -24°; C2-C4-C12-C13 -173°; C4 on C12 axial; C16 on C15 equatorial; C18 on C19 equatorial | 12.6
5: C1-C2-C4-C5 -61°; C2-C4-C5-O6 -102°; C4-C5-C7-C8 -179°; C2-C4-C12-C13 176°; C4 on C12 axial; C16 on C15 equatorial; C18 on C19 equatorial | 14.7

**CC(=O)[C@@H](C(=O)c1csnn1)[C@@H]1CC[C@H]2CCC[C@H]2C1**

1: C1-C2-C4-C5 134°; C2-C4-C5-O6 112°; C4-C5-C7-C8 174°; C2-C4-C12-C13 171°; C4 on C12 equatorial; C16 on C15 equatorial; C18 on C19 axial | 0.0
2: C1-C2-C4-C5 71°; C2-C4-C5-O6 45°; C4-C5-C7-C8 -176°; C2-C4-C12-C13 -168°; C4 on C12 equatorial; C16 on C15 equatorial; C18 on C19 axial | 5.3
3: C1-C2-C4-C5 165°; C2-C4-C5-O6 112°; C4-C5-C7-C8 174°; C2-C4-C12-C13 -57°; C4 on C12 equatorial; C16 on C15 equatorial; C18 on C19 axial | 5.6
4: C1-C2-C4-C5 48°; C2-C4-C5-O6 -137°; C4-C5-C7-C8 169°; C2-C4-C12-C13 -73°; C4 on C12 equatorial; C16 on C15 equatorial; C18 on C19 axial | 12.4

**O=C(Nc1ncncn1)C1C[C@@H]2CCC[C@H]2C1**

1: O1-C2-N3-C4 -179°; C2-N3-C4-N5 1°; O1-C2-C10-C11 -105° | 0.0
2: O1-C2-N3-C4 -2°; C2-N3-C4-N5 6°; O1-C2-C10-C11 -10° | 13.4
3: O1-C2-N3-C4 3°; C2-N3-C4-N5 177°; O1-C2-C10-C11 -94° | 13.8
4: O1-C2-N3-C4 -1°; C2-N3-C4-N5 175°; O1-C2-C10-C11 130° | 19.0
5: O1-C2-N3-C4 176°; C2-N3-C4-N5 1°; O1-C2-C10-C11 122° | 19.3